A distorted molecule, calculated positions (pm) and forces (nN, ±0.014). Atoms in the order of the SMILES, hydrogens last

Cc1ccc(/C=C/C=C/C=C\C2CC2)cc1:

Energy above the relaxed shape: 388 zJ

atom x y z Fx Fy Fz
C1 -335.0 -562.6 -105.8 -1.014 -0.489 5.065
C2 -254.7 -453.7 -38.1 -1.029 3.543 -8.275
C3 -230.1 -334.1 -120.9 0.149 -0.130 3.049
C4 -156.9 -227.4 -61.8 -2.552 0.165 -7.909
C5 -98.5 -237.3 59.6 -0.247 -0.558 0.447
C6 -16.9 -138.0 116.8 1.590 6.799 0.534
C7 7.1 -13.2 59.3 1.488 0.272 1.787
C8 89.8 97.4 125.9 -3.822 -10.993 3.281
C9 108.0 212.4 75.4 4.367 6.073 0.413
C10 193.9 312.1 139.7 -2.482 -7.822 4.065
C11 217.5 428.4 95.8 5.334 8.407 2.671
C12 182.1 488.2 -29.2 -1.722 0.011 -4.274
C13 285.5 548.9 -120.7 -6.391 2.499 -3.231
C14 220.9 416.0 -161.9 -3.702 6.998 0.352
C15 -123.2 -351.5 127.4 2.056 -2.337 5.160
C16 -194.1 -459.9 80.8 -0.052 2.389 -0.384
H17 -348.0 -643.6 -28.0 -0.729 1.145 -1.441
H18 -280.9 -608.1 -181.1 1.979 -1.200 -2.770
H19 -430.0 -528.5 -147.7 0.170 -0.050 0.583
H20 -271.3 -322.8 -223.8 0.496 -0.335 1.709
H21 -144.1 -138.5 -129.6 0.009 -1.389 1.643
H22 12.9 -147.3 222.4 0.189 -0.449 -0.976
H23 -29.6 17.5 -39.5 0.094 -0.852 0.553
H24 123.7 65.3 227.8 -0.034 1.154 -1.464
H25 83.3 240.2 -19.8 -1.961 0.419 -3.788
H26 230.2 282.2 239.2 -0.153 0.381 -0.737
H27 279.8 493.8 170.9 -1.749 -1.517 -2.625
H28 81.4 531.1 -32.5 0.685 0.176 -0.053
H29 245.3 643.9 -182.7 2.430 -3.636 2.627
H30 381.9 541.8 -85.9 3.402 0.524 0.724
H31 152.0 419.6 -246.9 0.429 -0.217 0.838
H32 279.6 336.8 -151.8 3.556 -5.357 0.479
H33 -76.7 -358.3 228.5 -0.663 -0.184 -1.239
H34 -213.3 -544.7 133.3 -0.116 -3.444 3.192